A distorted molecule: calculated positions (Å) and forces (eV/Å, ±0.009); atoms in the order of the SMILES, hydrogens last

COC(=O)C(=O)/C=C/[C@H](O)C1CCC1

Energy above the relaxed shape: 0.462 eV

atom x y z Fx Fy Fz
C1 -3.794 2.878 3.558 -0.022 -0.009 0.002
O2 -3.136 1.687 3.110 -0.069 -0.034 0.045
C3 -2.095 1.905 2.318 0.119 0.526 -0.085
O4 -1.695 2.992 1.981 -0.046 0.116 0.029
C5 -1.438 0.593 1.858 3.580 8.374 -2.638
O6 -1.865 -0.385 2.172 -4.052 -9.325 2.981
C7 -0.253 0.762 0.997 0.450 0.309 -0.315
C8 0.364 -0.319 0.513 -0.047 0.093 0.038
C9 1.549 -0.291 -0.389 -0.009 -0.001 -0.007
O10 1.968 1.051 -0.561 -0.007 -0.013 0.001
C11 1.220 -0.945 -1.719 0.010 0.021 0.031
C12 2.377 -1.193 -2.714 -0.008 -0.024 -0.011
C13 1.698 -2.531 -3.085 0.024 0.004 0.028
C14 0.931 -2.461 -1.747 -0.001 -0.013 -0.019
H15 -3.104 3.498 4.123 0.014 0.007 0.007
H16 -4.166 3.443 2.707 0.002 -0.001 0.000
H17 -4.611 2.540 4.184 0.006 0.002 -0.005
H18 0.088 1.761 0.778 0.048 -0.022 -0.041
H19 -0.024 -1.300 0.767 0.002 -0.018 -0.003
H20 2.349 -0.876 0.087 0.008 -0.008 -0.007
H21 2.677 1.056 -1.207 0.013 -0.002 -0.008
H22 0.414 -0.386 -2.197 -0.001 0.002 -0.009
H23 2.540 -0.466 -3.506 0.004 0.000 -0.002
H24 3.315 -1.367 -2.182 -0.005 0.006 0.003
H25 1.026 -2.407 -3.931 -0.014 0.000 -0.016
H26 2.337 -3.393 -3.261 0.003 0.002 -0.002
H27 1.476 -2.975 -0.953 0.002 0.009 -0.002
H28 -0.108 -2.782 -1.731 -0.004 -0.001 0.006